# Enthalpies of isomers of C14H16O (computed, gas phase, 298.15 K, machine-learned potential, ±0.011 eV)

{"isomer": "CC(=O)C[C@H]1C[C@H]1/C=C/c1ccccc1", "delta_h_relative_to_the_lowest_isomer_listed_ev": 0.000}
{"isomer": "CC(=O)C[C@H]1C[C@@H]1/C=C/c1ccccc1", "delta_h_relative_to_the_lowest_isomer_listed_ev": 0.021}
{"isomer": "CC(=O)C[C@H]1C[C@H]1/C=C\\c1ccccc1", "delta_h_relative_to_the_lowest_isomer_listed_ev": 0.027}
{"isomer": "CC(=O)C[C@H]1C[C@@H]1/C=C\\c1ccccc1", "delta_h_relative_to_the_lowest_isomer_listed_ev": 0.038}